## Geometry, computed (gas phase, Å, at the energy minimum)

### CCO[C@@H](CC[C@H]1CNC[C@]1(OC)OCC)c1ncccc1C#N, C18H27N3O3

Rotational constants (GHz): 0.331, 0.169, 0.147

51
CCO[C@@H](CC[C@H]1CNC[C@]1(OC)OCC)c1ncccc1C#N
C 0.4408 -2.6290 -5.1073
C 1.0338 -1.6825 -4.0934
O -0.0046 -1.2749 -3.2208
C 0.4172 -0.3475 -2.2505
C -0.8198 0.1196 -1.4969
C -0.5376 1.3538 -0.6420
C -1.5692 1.6381 0.4474
C -3.0470 1.5448 0.0272
N -3.8038 1.2021 1.2336
C -2.9393 0.2273 1.8897
C -1.4959 0.7238 1.7032
O -0.5574 -0.2994 1.4903
C -0.5103 -1.2593 2.5316
O -1.1838 1.4531 2.8744
C 0.1125 2.0350 2.8929
C 0.2733 2.7409 4.2174
C 1.4138 -0.9668 -1.2850
N 1.1002 -2.1705 -0.8031
C 1.9310 -2.7430 0.0652
C 3.1105 -2.1561 0.5150
C 3.4458 -0.9085 0.0238
C 2.5868 -0.3048 -0.8965
C 2.9193 0.9857 -1.4263
N 3.2017 2.0303 -1.8399
H 0.0187 -3.4970 -4.6052
H -0.3500 -2.1362 -5.6690
H 1.2068 -2.9657 -5.8045
H 1.8297 -2.1784 -3.5271
H 1.4687 -0.8026 -4.5826
H 0.8945 0.5096 -2.7445
H -1.5827 0.3341 -2.2456
H -1.1715 -0.7120 -0.8865
H -0.4658 2.2269 -1.2954
H 0.4359 1.2549 -0.1580
H -1.4039 2.6538 0.8111
H -3.4196 2.4644 -0.4195
H -3.1912 0.7377 -0.6927
H -3.8584 2.0227 1.8269
H -3.0450 -0.7282 1.3703
H -3.1975 0.1005 2.9377
H -1.4414 -1.8260 2.5945
H 0.3008 -1.9386 2.2852
H -0.3155 -0.7886 3.4961
H 0.8697 1.2572 2.7678
H 0.2252 2.7405 2.0640
H -0.4856 3.5122 4.3328
H 0.1713 2.0343 5.0390
H 1.2555 3.2072 4.2797
H 1.6387 -3.7226 0.4228
H 3.7438 -2.6685 1.2235
H 4.3507 -0.4036 0.3294

### C=C[C@@H](CC)OC(=O)CCOC, C9H16O3

Rotational constants (GHz): 1.653, 0.495, 0.424

28
C=C[C@@H](CC)OC(=O)CCOC
C -1.2873 4.0005 -0.7814
C -0.7315 3.1685 0.0960
C -0.0505 1.8990 -0.2964
C 1.4239 1.8880 0.0729
C 2.1262 0.5918 -0.3064
O -0.7032 0.8299 0.4361
C -1.0612 -0.2587 -0.2597
O -0.9038 -0.4004 -1.4461
C -1.7016 -1.2955 0.6297
C -1.0840 -2.6494 0.3669
O 0.2668 -2.5837 0.7696
C 0.9686 -3.7552 0.4230
H -1.2926 3.7740 -1.8396
H -1.7476 4.9260 -0.4677
H -0.7361 3.4002 1.1552
H -0.1803 1.7082 -1.3605
H 1.8908 2.7367 -0.4306
H 1.5105 2.0659 1.1472
H 2.0403 0.4010 -1.3756
H 1.6947 -0.2589 0.2199
H 3.1837 0.6443 -0.0520
H -2.7644 -1.3268 0.3864
H -1.5888 -1.0165 1.6740
H -1.6107 -3.4279 0.9297
H -1.1489 -2.8844 -0.7001
H 1.9932 -3.6324 0.7613
H 0.5328 -4.6343 0.9077
H 0.9609 -3.9102 -0.6596